**Computed enthalpies of homolysis (isolated molecules, 298.15 K, from a machine-learned potential, ±2 kJ/mol)**

NC(=O)CCc1cccc(C(N)=O)c1:

{"bond": "C-N", "radicals_formed": "[NH2] + NC(=O)c1cccc(CC[C]=O)c1", "enthalpy_of_homolysis_kj_per_mol": 418.2}
{"bond": "C-C", "radicals_formed": "N[C]=O + [CH2]Cc1cccc(C(N)=O)c1", "enthalpy_of_homolysis_kj_per_mol": 375.8}
{"bond": "C-C", "radicals_formed": "[CH2]C(N)=O + [CH2]c1cccc(C(N)=O)c1", "enthalpy_of_homolysis_kj_per_mol": 320.7}
{"bond": "C-C", "radicals_formed": "[CH2]CC(N)=O + NC(=O)c1c[c]ccc1", "enthalpy_of_homolysis_kj_per_mol": 440.7}
{"bond": "C-C", "radicals_formed": "NC(=O)CCc1c[c]ccc1 + N[C]=O", "enthalpy_of_homolysis_kj_per_mol": 425.8}
{"bond": "C-N", "radicals_formed": "NC(=O)CCc1cccc([C]=O)c1 + [NH2]", "enthalpy_of_homolysis_kj_per_mol": 413.4}
{"bond": "N-H", "radicals_formed": "[NH]C(=O)CCc1cccc(C(N)=O)c1 + [H]", "enthalpy_of_homolysis_kj_per_mol": 474.2}
{"bond": "C-H", "radicals_formed": "NC(=O)[CH]Cc1cccc(C(N)=O)c1 + [H]", "enthalpy_of_homolysis_kj_per_mol": 399.7}
{"bond": "C-H", "radicals_formed": "NC(=O)C[CH]c1cccc(C(N)=O)c1 + [H]", "enthalpy_of_homolysis_kj_per_mol": 370.2}
{"bond": "C-H", "radicals_formed": "NC(=O)CCc1[c]ccc(C(N)=O)c1 + [H]", "enthalpy_of_homolysis_kj_per_mol": 470.6}
{"bond": "C-H", "radicals_formed": "NC(=O)CCc1c[c]cc(C(N)=O)c1 + [H]", "enthalpy_of_homolysis_kj_per_mol": 471.3}
{"bond": "C-H", "radicals_formed": "NC(=O)CCc1cc[c]c(C(N)=O)c1 + [H]", "enthalpy_of_homolysis_kj_per_mol": 467.6}
{"bond": "N-H", "radicals_formed": "[NH]C(=O)c1cccc(CCC(N)=O)c1 + [H]", "enthalpy_of_homolysis_kj_per_mol": 465.9}
{"bond": "C-H", "radicals_formed": "NC(=O)CCc1[c]c(C(N)=O)ccc1 + [H]", "enthalpy_of_homolysis_kj_per_mol": 463.7}

NC(=O)CCc1cccc(C2CC2)c1:

{"bond": "C-N", "radicals_formed": "[NH2] + O=[C]CCc1cccc(C2CC2)c1", "enthalpy_of_homolysis_kj_per_mol": 414.0}
{"bond": "C-C", "radicals_formed": "N[C]=O + [CH2]Cc1cccc(C2CC2)c1", "enthalpy_of_homolysis_kj_per_mol": 370.7}
{"bond": "C-C", "radicals_formed": "[CH2]C(N)=O + [CH2]c1cccc(C2CC2)c1", "enthalpy_of_homolysis_kj_per_mol": 314.5}
{"bond": "C-C", "radicals_formed": "[CH2]CC(N)=O + [c]1cccc(C2CC2)c1", "enthalpy_of_homolysis_kj_per_mol": 433.6}
{"bond": "C-C", "radicals_formed": "NC(=O)CCc1c[c]ccc1 + [CH]1CC1", "enthalpy_of_homolysis_kj_per_mol": 470.8}
{"bond": "N-H", "radicals_formed": "[NH]C(=O)CCc1cccc(C2CC2)c1 + [H]", "enthalpy_of_homolysis_kj_per_mol": 473.3}
{"bond": "C-H", "radicals_formed": "NC(=O)[CH]Cc1cccc(C2CC2)c1 + [H]", "enthalpy_of_homolysis_kj_per_mol": 394.2}
{"bond": "C-H", "radicals_formed": "NC(=O)C[CH]c1cccc(C2CC2)c1 + [H]", "enthalpy_of_homolysis_kj_per_mol": 371.8}
{"bond": "C-H", "radicals_formed": "NC(=O)CCc1[c]ccc(C2CC2)c1 + [H]", "enthalpy_of_homolysis_kj_per_mol": 471.6}
{"bond": "C-H", "radicals_formed": "NC(=O)CCc1c[c]cc(C2CC2)c1 + [H]", "enthalpy_of_homolysis_kj_per_mol": 469.7}
{"bond": "C-H", "radicals_formed": "NC(=O)CCc1cc[c]c(C2CC2)c1 + [H]", "enthalpy_of_homolysis_kj_per_mol": 469.6}
{"bond": "C-H", "radicals_formed": "NC(=O)CCc1cccc([C]2CC2)c1 + [H]", "enthalpy_of_homolysis_kj_per_mol": 408.9}
{"bond": "C-H", "radicals_formed": "NC(=O)CCc1cccc(C2[CH]C2)c1 + [H]", "enthalpy_of_homolysis_kj_per_mol": 452.7}
{"bond": "C-H", "radicals_formed": "NC(=O)CCc1[c]c(C2CC2)ccc1 + [H]", "enthalpy_of_homolysis_kj_per_mol": 470.1}

NC(=O)CCc1cccc(Cc2ccccc2)c1:

{"bond": "C-N", "radicals_formed": "[NH2] + O=[C]CCc1cccc(Cc2ccccc2)c1", "enthalpy_of_homolysis_kj_per_mol": 424.5}
{"bond": "C-C", "radicals_formed": "N[C]=O + [CH2]Cc1cccc(Cc2ccccc2)c1", "enthalpy_of_homolysis_kj_per_mol": 382.0}
{"bond": "C-C", "radicals_formed": "[CH2]C(N)=O + [CH2]c1cccc(Cc2ccccc2)c1", "enthalpy_of_homolysis_kj_per_mol": 325.4}
{"bond": "C-C", "radicals_formed": "[CH2]CC(N)=O + [c]1cccc(Cc2ccccc2)c1", "enthalpy_of_homolysis_kj_per_mol": 445.1}
{"bond": "C-C", "radicals_formed": "NC(=O)CCc1c[c]ccc1 + [CH2]c1ccccc1", "enthalpy_of_homolysis_kj_per_mol": 390.4}
{"bond": "C-C", "radicals_formed": "[CH2]c1cccc(CCC(N)=O)c1 + [c]1ccccc1", "enthalpy_of_homolysis_kj_per_mol": 390.2}
{"bond": "N-H", "radicals_formed": "[NH]C(=O)CCc1cccc(Cc2ccccc2)c1 + [H]", "enthalpy_of_homolysis_kj_per_mol": 472.3}
{"bond": "C-H", "radicals_formed": "NC(=O)[CH]Cc1cccc(Cc2ccccc2)c1 + [H]", "enthalpy_of_homolysis_kj_per_mol": 407.6}
{"bond": "C-H", "radicals_formed": "NC(=O)C[CH]c1cccc(Cc2ccccc2)c1 + [H]", "enthalpy_of_homolysis_kj_per_mol": 379.4}
{"bond": "C-H", "radicals_formed": "NC(=O)CCc1[c]ccc(Cc2ccccc2)c1 + [H]", "enthalpy_of_homolysis_kj_per_mol": 471.8}
{"bond": "C-H", "radicals_formed": "NC(=O)CCc1c[c]cc(Cc2ccccc2)c1 + [H]", "enthalpy_of_homolysis_kj_per_mol": 470.2}
{"bond": "C-H", "radicals_formed": "NC(=O)CCc1cc[c]c(Cc2ccccc2)c1 + [H]", "enthalpy_of_homolysis_kj_per_mol": 472.1}
{"bond": "C-H", "radicals_formed": "NC(=O)CCc1cccc([CH]c2ccccc2)c1 + [H]", "enthalpy_of_homolysis_kj_per_mol": 358.6}
{"bond": "C-H", "radicals_formed": "NC(=O)CCc1cccc(Cc2[c]cccc2)c1 + [H]", "enthalpy_of_homolysis_kj_per_mol": 471.6}
{"bond": "C-H", "radicals_formed": "NC(=O)CCc1cccc(Cc2c[c]ccc2)c1 + [H]", "enthalpy_of_homolysis_kj_per_mol": 470.5}
{"bond": "C-H", "radicals_formed": "NC(=O)CCc1cccc(Cc2cc[c]cc2)c1 + [H]", "enthalpy_of_homolysis_kj_per_mol": 472.7}
{"bond": "C-H", "radicals_formed": "NC(=O)CCc1[c]c(Cc2ccccc2)ccc1 + [H]", "enthalpy_of_homolysis_kj_per_mol": 472.6}

NC(=O)CCc1cccc(Cl)c1:

{"bond": "C-N", "radicals_formed": "[NH2] + O=[C]CCc1cccc(Cl)c1", "enthalpy_of_homolysis_kj_per_mol": 415.8}
{"bond": "C-C", "radicals_formed": "N[C]=O + [CH2]Cc1cccc(Cl)c1", "enthalpy_of_homolysis_kj_per_mol": 370.9}
{"bond": "C-C", "radicals_formed": "[CH2]C(N)=O + [CH2]c1cccc(Cl)c1", "enthalpy_of_homolysis_kj_per_mol": 315.4}
{"bond": "C-C", "radicals_formed": "[CH2]CC(N)=O + Clc1c[c]ccc1", "enthalpy_of_homolysis_kj_per_mol": 435.7}
{"bond": "C-Cl", "radicals_formed": "NC(=O)CCc1c[c]ccc1 + [Cl]", "enthalpy_of_homolysis_kj_per_mol": 406.3}
{"bond": "N-H", "radicals_formed": "[NH]C(=O)CCc1cccc(Cl)c1 + [H]", "enthalpy_of_homolysis_kj_per_mol": 470.9}
{"bond": "C-H", "radicals_formed": "NC(=O)[CH]Cc1cccc(Cl)c1 + [H]", "enthalpy_of_homolysis_kj_per_mol": 396.5}
{"bond": "C-H", "radicals_formed": "NC(=O)C[CH]c1cccc(Cl)c1 + [H]", "enthalpy_of_homolysis_kj_per_mol": 370.9}
{"bond": "C-H", "radicals_formed": "NC(=O)CCc1[c]ccc(Cl)c1 + [H]", "enthalpy_of_homolysis_kj_per_mol": 473.6}
{"bond": "C-H", "radicals_formed": "NC(=O)CCc1c[c]cc(Cl)c1 + [H]", "enthalpy_of_homolysis_kj_per_mol": 471.6}
{"bond": "C-H", "radicals_formed": "NC(=O)CCc1cc[c]c(Cl)c1 + [H]", "enthalpy_of_homolysis_kj_per_mol": 479.6}
{"bond": "C-H", "radicals_formed": "NC(=O)CCc1[c]c(Cl)ccc1 + [H]", "enthalpy_of_homolysis_kj_per_mol": 477.1}

NC(=O)CCc1cccc(F)c1:

{"bond": "C-N", "radicals_formed": "[NH2] + O=[C]CCc1cccc(F)c1", "enthalpy_of_homolysis_kj_per_mol": 415.3}
{"bond": "C-C", "radicals_formed": "N[C]=O + [CH2]Cc1cccc(F)c1", "enthalpy_of_homolysis_kj_per_mol": 370.5}
{"bond": "C-C", "radicals_formed": "[CH2]C(N)=O + [CH2]c1cccc(F)c1", "enthalpy_of_homolysis_kj_per_mol": 314.7}
{"bond": "C-C", "radicals_formed": "[CH2]CC(N)=O + Fc1c[c]ccc1", "enthalpy_of_homolysis_kj_per_mol": 435.3}
{"bond": "C-F", "radicals_formed": "NC(=O)CCc1c[c]ccc1 + [F]", "enthalpy_of_homolysis_kj_per_mol": 529.7}
{"bond": "N-H", "radicals_formed": "[NH]C(=O)CCc1cccc(F)c1 + [H]", "enthalpy_of_homolysis_kj_per_mol": 470.7}
{"bond": "C-H", "radicals_formed": "NC(=O)[CH]Cc1cccc(F)c1 + [H]", "enthalpy_of_homolysis_kj_per_mol": 396.3}
{"bond": "C-H", "radicals_formed": "NC(=O)C[CH]c1cccc(F)c1 + [H]", "enthalpy_of_homolysis_kj_per_mol": 370.4}
{"bond": "C-H", "radicals_formed": "NC(=O)CCc1[c]ccc(F)c1 + [H]", "enthalpy_of_homolysis_kj_per_mol": 474.2}
{"bond": "C-H", "radicals_formed": "NC(=O)CCc1c[c]cc(F)c1 + [H]", "enthalpy_of_homolysis_kj_per_mol": 472.1}
{"bond": "C-H", "radicals_formed": "NC(=O)CCc1cc[c]c(F)c1 + [H]", "enthalpy_of_homolysis_kj_per_mol": 482.5}
{"bond": "C-H", "radicals_formed": "NC(=O)CCc1[c]c(F)ccc1 + [H]", "enthalpy_of_homolysis_kj_per_mol": 480.4}

NC(=O)CCc1cccc(N)c1:

{"bond": "C-N", "radicals_formed": "[NH2] + Nc1cccc(CC[C]=O)c1", "enthalpy_of_homolysis_kj_per_mol": 414.9}
{"bond": "C-C", "radicals_formed": "N[C]=O + [CH2]Cc1cccc(N)c1", "enthalpy_of_homolysis_kj_per_mol": 371.9}
{"bond": "C-C", "radicals_formed": "[CH2]C(N)=O + [CH2]c1cccc(N)c1", "enthalpy_of_homolysis_kj_per_mol": 316.1}
{"bond": "C-C", "radicals_formed": "[CH2]CC(N)=O + Nc1c[c]ccc1", "enthalpy_of_homolysis_kj_per_mol": 434.7}
{"bond": "C-N", "radicals_formed": "NC(=O)CCc1c[c]ccc1 + [NH2]", "enthalpy_of_homolysis_kj_per_mol": 436.6}
{"bond": "N-H", "radicals_formed": "[NH]C(=O)CCc1cccc(N)c1 + [H]", "enthalpy_of_homolysis_kj_per_mol": 470.6}
{"bond": "C-H", "radicals_formed": "NC(=O)[CH]Cc1cccc(N)c1 + [H]", "enthalpy_of_homolysis_kj_per_mol": 396.1}
{"bond": "C-H", "radicals_formed": "NC(=O)C[CH]c1cccc(N)c1 + [H]", "enthalpy_of_homolysis_kj_per_mol": 368.4}
{"bond": "C-H", "radicals_formed": "NC(=O)CCc1[c]ccc(N)c1 + [H]", "enthalpy_of_homolysis_kj_per_mol": 474.5}
{"bond": "C-H", "radicals_formed": "NC(=O)CCc1c[c]cc(N)c1 + [H]", "enthalpy_of_homolysis_kj_per_mol": 469.8}
{"bond": "C-H", "radicals_formed": "NC(=O)CCc1cc[c]c(N)c1 + [H]", "enthalpy_of_homolysis_kj_per_mol": 474.4}
{"bond": "N-H", "radicals_formed": "[NH]c1cccc(CCC(N)=O)c1 + [H]", "enthalpy_of_homolysis_kj_per_mol": 380.9}
{"bond": "C-H", "radicals_formed": "NC(=O)CCc1[c]c(N)ccc1 + [H]", "enthalpy_of_homolysis_kj_per_mol": 474.3}

NC(=O)CCc1cccc([N+](=O)[O-])c1:

{"bond": "C-N", "radicals_formed": "[NH2] + O=[C]CCc1cccc([N+](=O)[O-])c1", "enthalpy_of_homolysis_kj_per_mol": 418.4}
{"bond": "C-C", "radicals_formed": "N[C]=O + [CH2]Cc1cccc([N+](=O)[O-])c1", "enthalpy_of_homolysis_kj_per_mol": 372.2}
{"bond": "C-C", "radicals_formed": "[CH2]C(N)=O + [CH2]c1cccc([N+](=O)[O-])c1", "enthalpy_of_homolysis_kj_per_mol": 318.4}
{"bond": "C-C", "radicals_formed": "[CH2]CC(N)=O + O=[N+]([O-])c1c[c]ccc1", "enthalpy_of_homolysis_kj_per_mol": 440.4}
{"bond": "N-H", "radicals_formed": "[NH]C(=O)CCc1cccc([N+](=O)[O-])c1 + [H]", "enthalpy_of_homolysis_kj_per_mol": 471.9}
{"bond": "C-H", "radicals_formed": "NC(=O)[CH]Cc1cccc([N+](=O)[O-])c1 + [H]", "enthalpy_of_homolysis_kj_per_mol": 397.1}
{"bond": "C-H", "radicals_formed": "NC(=O)C[CH]c1cccc([N+](=O)[O-])c1 + [H]", "enthalpy_of_homolysis_kj_per_mol": 375.9}
{"bond": "C-H", "radicals_formed": "NC(=O)CCc1[c]ccc([N+](=O)[O-])c1 + [H]", "enthalpy_of_homolysis_kj_per_mol": 475.6}
{"bond": "C-H", "radicals_formed": "NC(=O)CCc1c[c]cc([N+](=O)[O-])c1 + [H]", "enthalpy_of_homolysis_kj_per_mol": 474.1}
{"bond": "C-H", "radicals_formed": "NC(=O)CCc1cc[c]c([N+](=O)[O-])c1 + [H]", "enthalpy_of_homolysis_kj_per_mol": 483.9}
{"bond": "C-H", "radicals_formed": "NC(=O)CCc1[c]c([N+](=O)[O-])ccc1 + [H]", "enthalpy_of_homolysis_kj_per_mol": 481.0}
{"bond": "C-N", "radicals_formed": "NC(=O)CCc1c[c]ccc1 + O=[N+][O-]", "enthalpy_of_homolysis_kj_per_mol": 310.5}

NC(=O)c1cccc(CCC(=O)O)c1:

{"bond": "C-N", "radicals_formed": "[NH2] + O=[C]c1cccc(CCC(=O)O)c1", "enthalpy_of_homolysis_kj_per_mol": 412.8}
{"bond": "C-C", "radicals_formed": "N[C]=O + O=C(O)CCc1c[c]ccc1", "enthalpy_of_homolysis_kj_per_mol": 424.4}
{"bond": "C-C", "radicals_formed": "NC(=O)c1c[c]ccc1 + [CH2]CC(=O)O", "enthalpy_of_homolysis_kj_per_mol": 436.3}
{"bond": "C-C", "radicals_formed": "[CH2]c1cccc(C(N)=O)c1 + [CH2]C(=O)O", "enthalpy_of_homolysis_kj_per_mol": 315.6}
{"bond": "C-C", "radicals_formed": "[CH2]Cc1cccc(C(N)=O)c1 + O=[C]O", "enthalpy_of_homolysis_kj_per_mol": 395.8}
{"bond": "C-O", "radicals_formed": "NC(=O)c1cccc(CC[C]=O)c1 + [OH]", "enthalpy_of_homolysis_kj_per_mol": 460.1}
{"bond": "N-H", "radicals_formed": "[NH]C(=O)c1cccc(CCC(=O)O)c1 + [H]", "enthalpy_of_homolysis_kj_per_mol": 465.0}
{"bond": "C-H", "radicals_formed": "NC(=O)c1[c]ccc(CCC(=O)O)c1 + [H]", "enthalpy_of_homolysis_kj_per_mol": 466.9}
{"bond": "C-H", "radicals_formed": "NC(=O)c1c[c]cc(CCC(=O)O)c1 + [H]", "enthalpy_of_homolysis_kj_per_mol": 471.7}
{"bond": "C-H", "radicals_formed": "NC(=O)c1cc[c]c(CCC(=O)O)c1 + [H]", "enthalpy_of_homolysis_kj_per_mol": 470.7}
{"bond": "C-H", "radicals_formed": "NC(=O)c1cccc([CH]CC(=O)O)c1 + [H]", "enthalpy_of_homolysis_kj_per_mol": 373.8}
{"bond": "C-H", "radicals_formed": "NC(=O)c1cccc(C[CH]C(=O)O)c1 + [H]", "enthalpy_of_homolysis_kj_per_mol": 399.5}
{"bond": "O-H", "radicals_formed": "NC(=O)c1cccc(CCC([O])=O)c1 + [H]", "enthalpy_of_homolysis_kj_per_mol": 460.6}
{"bond": "C-H", "radicals_formed": "NC(=O)c1[c]c(CCC(=O)O)ccc1 + [H]", "enthalpy_of_homolysis_kj_per_mol": 465.0}